**Conformers (computed, gas phase, atoms numbered as in the SMILES, hydrogens last, ±0.1 kcal/mol)**

C=CC[C@H](C=C)OC/C=C\C(=C)C

{"conformer": "1", "shape": "C1-C2-C3-C4 -119°; C2-C3-C4-C5 -63°; C3-C4-C5-C6 123°; C3-C4-O7-C8 -168°; C4-O7-C8-C9 71°", "delta_e_kcal_per_mol": 0.00}
{"conformer": "2", "shape": "C1-C2-C3-C4 120°; C2-C3-C4-C5 -172°; C3-C4-C5-C6 -108°; C3-C4-O7-C8 -158°; C4-O7-C8-C9 74°", "delta_e_kcal_per_mol": 0.53}
{"conformer": "3", "shape": "C1-C2-C3-C4 -120°; C2-C3-C4-C5 62°; C3-C4-C5-C6 120°; C3-C4-O7-C8 -167°; C4-O7-C8-C9 -178°", "delta_e_kcal_per_mol": 0.60}
{"conformer": "4", "shape": "C1-C2-C3-C4 -124°; C2-C3-C4-C5 -177°; C3-C4-C5-C6 123°; C3-C4-O7-C8 -163°; C4-O7-C8-C9 64°", "delta_e_kcal_per_mol": 0.69}
{"conformer": "5", "shape": "C1-C2-C3-C4 119°; C2-C3-C4-C5 -176°; C3-C4-C5-C6 120°; C3-C4-O7-C8 -161°; C4-O7-C8-C9 84°", "delta_e_kcal_per_mol": 1.03}

C=CC[C@H](C=C)OC/C=C\C(N)=O

{"conformer": "1", "shape": "C1-C2-C3-C4 120°; C2-C3-C4-C5 -177°; C3-C4-C5-C6 123°; C3-C4-O7-C8 -167°; C4-O7-C8-C9 178°", "delta_e_kcal_per_mol": 0.00}
{"conformer": "2", "shape": "C1-C2-C3-C4 108°; C2-C3-C4-C5 178°; C3-C4-C5-C6 117°; C3-C4-O7-C8 -171°; C4-O7-C8-C9 178°; hydrogen bond N12-H···O7 2.07 Å", "delta_e_kcal_per_mol": 0.09}
{"conformer": "3", "shape": "C1-C2-C3-C4 -121°; C2-C3-C4-C5 -175°; C3-C4-C5-C6 122°; C3-C4-O7-C8 -166°; C4-O7-C8-C9 177°", "delta_e_kcal_per_mol": 0.65}
{"conformer": "4", "shape": "C1-C2-C3-C4 -121°; C2-C3-C4-C5 66°; C3-C4-C5-C6 -109°; C3-C4-O7-C8 -157°; C4-O7-C8-C9 -177°", "delta_e_kcal_per_mol": 1.25}

C=CC[C@H](C=C)OC/C=C/C=O

{"conformer": "1", "shape": "C1-C2-C3-C4 121°; C2-C3-C4-C5 -64°; C3-C4-C5-C6 122°; C3-C4-O7-C8 -169°; C4-O7-C8-C9 -180°", "delta_e_kcal_per_mol": 0.00}
{"conformer": "2", "shape": "C1-C2-C3-C4 116°; C2-C3-C4-C5 -174°; C3-C4-C5-C6 -108°; C3-C4-O7-C8 -157°; C4-O7-C8-C9 74°", "delta_e_kcal_per_mol": 0.59}
{"conformer": "3", "shape": "C1-C2-C3-C4 119°; C2-C3-C4-C5 -172°; C3-C4-C5-C6 -108°; C3-C4-O7-C8 -158°; C4-O7-C8-C9 -173°", "delta_e_kcal_per_mol": 0.81}
{"conformer": "4", "shape": "C1-C2-C3-C4 118°; C2-C3-C4-C5 -63°; C3-C4-C5-C6 -108°; C3-C4-O7-C8 -158°; C4-O7-C8-C9 75°", "delta_e_kcal_per_mol": 1.27}
{"conformer": "5", "shape": "C1-C2-C3-C4 -107°; C2-C3-C4-C5 -63°; C3-C4-C5-C6 -121°; C3-C4-O7-C8 -86°; C4-O7-C8-C9 174°", "delta_e_kcal_per_mol": 1.79}